# Enthalpies of isomers, calculated (isolated molecules, 298.15 K)

## C6H14N4O3 (±0.02 eV)

isomer: enthalpy above the lowest of these (eV)
COC(=O)[C@H]1CC[C@](NN)(NO)N1: 0.000
NN[C@H]1CC[C@@H]([N+](=O)[O-])C[C@H]1NO: 2.552

## C11H18 (±0.009 eV)

C1CC[C@H]2C[C@@H]3CC[C@]23CC1: 0.000
C1CC[C@H]2C[C@H]3CC[C@@]23CC1: 0.109
C1CC[C@H]2C[C@H]3CC[C@]23CC1: 2.128
C1CC[C@H]2C[C@@H]3CC[C@@]23CC1: 2.755

## C7H10O2 (±0.008 eV)

C#CCC/C(O)=C/CO: 0.000
C#CCC/C(O)=C\CO: 0.074

## C5H5F3N2O (±0.009 eV)

N#CC[N@]1C[C@H]1OC(F)(F)F: 0.000
N#CC[N@]1C[C@@H]1OC(F)(F)F: 0.149

## C3H8O2S2 (±0.007 eV)

C[S@](=O)C[C@@H](O)S: 0.000
C[S@](=O)C[C@H](O)S: 0.025

## C6H11NO2 (±0.008 eV)

CO[C@H](C=O)/C=C/CN: 0.000
CO[C@H](C=O)/C=C\CN: 0.021

## C8H8BrNO (±0.009 eV)

Br[N@]1C[C@H]1Oc1ccccc1: 0.000
Br[N@]1C[C@@H]1Oc1ccccc1: 0.111

## C14H17FN4O3 (±0.014 eV)

CN(c1cn(C(=O)O)c(CCO)n1)[C@H]1C[C@@H](F)c2[nH]ccc21: 0.000
CN(c1cn(C(=O)O)c(CCO)n1)[C@H]1C[C@H](F)c2[nH]ccc21: 0.048